## Calculated conformers (isolated molecules, atoms numbered as in the SMILES, hydrogens last, machine-learned potential, ±0.1 kcal/mol)

### O=N[C@@H](CC1CC1)c1ccco1

conformer: shape | energy above the lowest (kcal/mol)
1: O1-N2-C3-C4 107°; N2-C3-C4-C5 -179°; C3-C4-C5-C6 152°; N2-C3-C8-C9 102° | 0.00
2: O1-N2-C3-C4 124°; N2-C3-C4-C5 -67°; C3-C4-C5-C6 156°; N2-C3-C8-C9 -101° | 0.08
3: O1-N2-C3-C4 111°; N2-C3-C4-C5 -174°; C3-C4-C5-C6 -86°; N2-C3-C8-C9 109° | 0.10
4: O1-N2-C3-C4 122°; N2-C3-C4-C5 -67°; C3-C4-C5-C6 156°; N2-C3-C8-C9 98° | 0.27
5: O1-N2-C3-C4 120°; N2-C3-C4-C5 -66°; C3-C4-C5-C6 -81°; N2-C3-C8-C9 96° | 0.33

### O=N[C@@H](CC1CCC1)OC(F)(F)F

1: O1-N2-C3-C4 -119°; N2-C3-C4-C5 -171°; C3-C4-C5-C6 67°; N2-C3-O9-C10 96°; C3-O9-C10-F11 68° | 0.00
2: O1-N2-C3-C4 -121°; N2-C3-C4-C5 68°; C3-C4-C5-C6 -179°; N2-C3-O9-C10 97°; C3-O9-C10-F11 68° | 0.93
3: O1-N2-C3-C4 -117°; N2-C3-C4-C5 -169°; C3-C4-C5-C6 74°; N2-C3-O9-C10 96°; C3-O9-C10-F11 67° | 0.95
4: O1-N2-C3-C4 -116°; N2-C3-C4-C5 -60°; C3-C4-C5-C6 -178°; N2-C3-O9-C10 94°; C3-O9-C10-F11 68° | 1.68
5: O1-N2-C3-C4 -122°; N2-C3-C4-C5 -69°; C3-C4-C5-C6 -74°; N2-C3-O9-C10 97°; C3-O9-C10-F11 -51° | 2.16

### O=N[C@@H](CC1CCC1)c1ccc(F)cc1

1: O1-N2-C3-C4 106°; N2-C3-C4-C5 -180°; C3-C4-C5-C6 170°; N2-C3-C9-C10 125° | 0.00
2: O1-N2-C3-C4 113°; N2-C3-C4-C5 -177°; C3-C4-C5-C6 179°; N2-C3-C9-C10 -57° | 0.36
3: O1-N2-C3-C4 117°; N2-C3-C4-C5 -66°; C3-C4-C5-C6 -170°; N2-C3-C9-C10 119° | 0.44
4: O1-N2-C3-C4 120°; N2-C3-C4-C5 -72°; C3-C4-C5-C6 71°; N2-C3-C9-C10 118° | 0.90
5: O1-N2-C3-C4 112°; N2-C3-C4-C5 -178°; C3-C4-C5-C6 172°; N2-C3-C9-C10 122° | 1.10

### O=N[C@@H](C[C@H]1CO1)C(F)(F)F

1: O1-N2-C3-C4 101°; N2-C3-C4-C5 -74°; C3-C4-C5-C6 -140°; N2-C3-C8-F9 176° | 0.00
2: O1-N2-C3-C4 6°; N2-C3-C4-C5 -77°; C3-C4-C5-C6 -133°; N2-C3-C8-F9 175° | 0.19
3: O1-N2-C3-C4 102°; N2-C3-C4-C5 -69°; C3-C4-C5-C6 96°; N2-C3-C8-F9 176° | 0.39
4: O1-N2-C3-C4 91°; N2-C3-C4-C5 -174°; C3-C4-C5-C6 87°; N2-C3-C8-F9 54° | 1.35
5: O1-N2-C3-C4 85°; N2-C3-C4-C5 61°; C3-C4-C5-C6 102°; N2-C3-C8-F9 -56° | 1.53

### O=N[C@@H](C[C@H]1CO1)C1CC1

1: O1-N2-C3-C4 132°; N2-C3-C4-C5 -70°; C3-C4-C5-C6 -142°; N2-C3-C8-C9 150° | 0.00
2: O1-N2-C3-C4 127°; N2-C3-C4-C5 -67°; C3-C4-C5-C6 94°; N2-C3-C8-C9 81° | 0.16
3: O1-N2-C3-C4 -11°; N2-C3-C4-C5 -69°; C3-C4-C5-C6 -137°; N2-C3-C8-C9 76° | 0.48
4: O1-N2-C3-C4 127°; N2-C3-C4-C5 64°; C3-C4-C5-C6 95°; N2-C3-C8-C9 84° | 1.12
5: O1-N2-C3-C4 -7°; N2-C3-C4-C5 -173°; C3-C4-C5-C6 89°; N2-C3-C8-C9 73° | 1.51

### O=N[C@@H](C[C@H]1CO1)c1ccc(Cl)cc1

1: O1-N2-C3-C4 121°; N2-C3-C4-C5 -69°; C3-C4-C5-C6 -141°; N2-C3-C8-C9 -59° | 0.00
2: O1-N2-C3-C4 114°; N2-C3-C4-C5 179°; C3-C4-C5-C6 91°; N2-C3-C8-C9 121° | 0.28
3: O1-N2-C3-C4 -23°; N2-C3-C4-C5 -69°; C3-C4-C5-C6 101°; N2-C3-C8-C9 116° | 1.06
4: O1-N2-C3-C4 102°; N2-C3-C4-C5 64°; C3-C4-C5-C6 91°; N2-C3-C8-C9 148° | 1.15
5: O1-N2-C3-C4 67°; N2-C3-C4-C5 72°; C3-C4-C5-C6 -134°; N2-C3-C8-C9 140° | 1.47